# Reaction enthalpies from bond strengths, computed (isolated molecules, 298.15 K, bond dissociation enthalpies in kJ/mol, ±3 kJ/mol)

COC(=O)CNC(=O)c1cccc(S)c1 + chloromethane (CCl) -> methane (C) + COC(=O)CNC(=O)c1cc(S)cc(Cl)c1: ΔH -19 kJ/mol
  broken: H-C in COC(=O)CNC(=O)c1cccc(S)c1 473, C-Cl in chloromethane (CCl) 350
  formed: H-C in methane (C) 438, C-Cl in COC(=O)CNC(=O)c1cc(S)cc(Cl)c1 404